Enthalpies of homolysis of COc1noc(S)n1 (calculated, isolated molecules, 298.15 K, ±0.02 eV):

bond,radicals formed,enthalpy of homolysis (eV)
C-O,[CH3] (methyl radical) + [O]c1noc(S)n1,3.073
S-H,COc1noc([S])n1 + [H] (hydrogen atom),3.717
C-S,COc1n[c]on1 + [SH] (sulfanyl radical),4.097
C-H,[CH2]Oc1noc(S)n1 + [H] (hydrogen atom),4.349
C-O,C[O] (methoxy radical) + Sc1n[c]no1,4.836